**Computed conformers (gas phase, atoms numbered as in the SMILES, hydrogens last, machine-learned potential, ±0.1 kcal/mol)**

**O=P(O)(O)O[P@@](=O)(O)OCBr**

{"conformer": "1", "shape": "O1-P2-O3-H12 75°; O1-P2-O4-H13 -16°; O1-P2-O5-P6 -55°; P2-O5-P6-O7 -56°; O5-P6-O8-H14 -47°; hydrogen bond O3-H···O7 2.04 Å; hydrogen bond O8-H···O1 2.00 Å", "energy_above_the_lowest_kcal_per_mol": 0.00}
{"conformer": "2", "shape": "O1-P2-O3-H12 164°; O1-P2-O4-H13 73°; O1-P2-O5-P6 -54°; P2-O5-P6-O7 -55°; O5-P6-O8-H14 -49°; hydrogen bond O4-H···O7 2.02 Å; hydrogen bond O8-H···O1 1.98 Å", "energy_above_the_lowest_kcal_per_mol": 3.06}
{"conformer": "3", "shape": "O1-P2-O3-H12 -67°; O1-P2-O4-H13 19°; O1-P2-O5-P6 41°; P2-O5-P6-O7 178°; O5-P6-O8-H14 35°; hydrogen bond O8-H···O1 1.83 Å", "energy_above_the_lowest_kcal_per_mol": 3.21}
{"conformer": "4", "shape": "O1-P2-O3-H12 -169°; O1-P2-O4-H13 -71°; O1-P2-O5-P6 63°; P2-O5-P6-O7 36°; O5-P6-O8-H14 175°; hydrogen bond O4-H···O7 1.95 Å", "energy_above_the_lowest_kcal_per_mol": 3.43}
{"conformer": "5", "shape": "O1-P2-O3-H12 -162°; O1-P2-O4-H13 -16°; O1-P2-O5-P6 -178°; P2-O5-P6-O7 -40°; O5-P6-O8-H14 -58°; hydrogen bond O3-H···O7 1.85 Å", "energy_above_the_lowest_kcal_per_mol": 4.63}

**O=C(Nc1ccccc1)[C@@H]1CC[C@@H]2CCCN[C@@H]2CC1**

{"conformer": "1", "shape": "O1-C2-N3-C4 -2°; C2-N3-C4-C5 177°; O1-C2-C10-C11 84°; C12 on C13 axial; C19 on C18 equatorial", "energy_above_the_lowest_kcal_per_mol": 0.00}
{"conformer": "2", "shape": "O1-C2-N3-C4 0°; C2-N3-C4-C5 -2°; O1-C2-C10-C11 -148°; C12 on C13 axial; C19 on C18 equatorial", "energy_above_the_lowest_kcal_per_mol": 1.04}
{"conformer": "3", "shape": "O1-C2-N3-C4 4°; C2-N3-C4-C5 178°; O1-C2-C10-C11 40°; C12 on C13 equatorial; C19 on C18 axial", "energy_above_the_lowest_kcal_per_mol": 1.59}
{"conformer": "4", "shape": "O1-C2-N3-C4 2°; C2-N3-C4-C5 5°; O1-C2-C10-C11 42°; C12 on C13 equatorial; C19 on C18 axial", "energy_above_the_lowest_kcal_per_mol": 1.62}
{"conformer": "5", "shape": "O1-C2-N3-C4 -3°; C2-N3-C4-C5 1°; O1-C2-C10-C11 69°; C12 on C13 equatorial; C19 on C18 axial", "energy_above_the_lowest_kcal_per_mol": 2.49}

**CC(=O)OCC#CC[N+](=O)[O-]**

{"conformer": "1", "shape": "C1-C2-O4-C5 178°; C2-O4-C5-C6 -78°; C7-C8-N9-O10 92°", "energy_above_the_lowest_kcal_per_mol": 0.00}
{"conformer": "2", "shape": "C1-C2-O4-C5 -178°; C2-O4-C5-C6 77°; C7-C8-N9-O10 -83°", "energy_above_the_lowest_kcal_per_mol": 0.01}
{"conformer": "3", "shape": "C1-C2-O4-C5 -178°; C2-O4-C5-C6 78°; C7-C8-N9-O10 80°", "energy_above_the_lowest_kcal_per_mol": 0.02}
{"conformer": "4", "shape": "C1-C2-O4-C5 180°; C2-O4-C5-C6 179°; C7-C8-N9-O10 89°", "energy_above_the_lowest_kcal_per_mol": 0.34}
{"conformer": "5", "shape": "C1-C2-O4-C5 180°; C2-O4-C5-C6 180°; C7-C8-N9-O10 -88°", "energy_above_the_lowest_kcal_per_mol": 0.54}